## Tautomers (computed, isolated molecules, 298.15 K, ±2 kJ/mol)

tautomer A	tautomer B	ΔH (A to B) (kJ/mol)	ΔG (A to B) (kJ/mol)	B at equilibrium (%)
NC(O)=C1C=c2cccc(C3CC3)c2=N1	NC(=O)c1cc2cccc(C3CC3)c2[nH]1	-108.8	-113.4	>99
N=C(O)C1C=c2cccc(C3CC3)c2=N1	NC(=O)c1cc2cccc(C3CC3)c2[nH]1	-180.1	-185.6	>99
NC(=O)C1C=c2cccc(C3CC3)c2=N1	NC(=O)c1cc2cccc(C3CC3)c2[nH]1	-124.6	-128.0	>99
N=C(O)c1cc2cccc(C3CC3)c2[nH]1	NC(=O)c1cc2cccc(C3CC3)c2[nH]1	-53.8	-58.7	>99
NC(O)=C1C=c2cccc(CO)c2=N1	NC(=O)c1cc2cccc(CO)c2[nH]1	-103.1	-105.5	>99
NC(=O)C1C=c2cccc(CO)c2=N1	NC(=O)c1cc2cccc(CO)c2[nH]1	-121.9	-123.1	>99
N=C(O)c1cc2cccc(CO)c2[nH]1	NC(=O)c1cc2cccc(CO)c2[nH]1	-56.8	-59.2	>99
N=C(O)C1C=c2cccc(CO)c2=N1	NC(=O)c1cc2cccc(CO)c2[nH]1	-178.2	-180.4	>99
N=C(O)c1cc2cccc(Cl)c2[nH]1	NC(=O)c1cc2cccc(Cl)c2[nH]1	-53.0	-57.8	>99
NC(=O)C1C=c2cccc(Cl)c2=N1	NC(=O)c1cc2cccc(Cl)c2[nH]1	-130.9	-134.0	>99
NC(O)=C1C=c2cccc(Cl)c2=N1	NC(=O)c1cc2cccc(Cl)c2[nH]1	-120.1	-124.3	>99
N=C(O)C1C=c2cccc(Cl)c2=N1	NC(=O)c1cc2cccc(Cl)c2[nH]1	-189.9	-193.7	>99
N=C1C=CC=C2CC(C(N)=O)N=C12	NC(=O)c1cc2cccc(N)c2[nH]1	-143.7	-146.3	>99
N=C1C=CCC2=CC(C(=N)O)N=C12	NC(=O)c1cc2cccc(N)c2[nH]1	-209.6	-212.4	>99
N=C1C=CCC2=C1N=C(C(N)=O)C2	NC(=O)c1cc2cccc(N)c2[nH]1	-129.9	-131.5	>99
N=C1C=CCC2C=C(C(N)=O)N=C12	NC(=O)c1cc2cccc(N)c2[nH]1	-161.0	-163.3	>99
NC(=O)C1=Nc2c(S)cccc2C1	NC(=O)c1cc2cccc(S)c2[nH]1	-34.4	-36.7	>99
N=C(O)C1C=C2C=CCC(=S)C2=N1	NC(=O)c1cc2cccc(S)c2[nH]1	-236.3	-239.0	>99
NC(=O)C1CC2=CC=CC(=S)C2=N1	NC(=O)c1cc2cccc(S)c2[nH]1	-153.1	-156.0	>99
N=C(O)C1=NC2C(=S)C=CCC2=C1	NC(=O)c1cc2cccc(S)c2[nH]1	-218.1	-223.0	>99